Electron affinities of radicals (computed, gas phase, 298.15 K, ±1.9 kJ/mol)

| radical | anion | electron affinity (kJ/mol) |
| --- | --- | --- |
| CC1CC([NH])CO1 | CC1CC([NH-])CO1 | 100 |
| C=CCC(O)[C](O)C=O | C=CCC(O)[C-](O)C=O | 177 |
| C=CC(=O)C[CH]C#N | C=CC(=O)C[CH-]C#N | 183 |
| [S]C=CC1CCC1 | [S-]C=CC1CCC1 | 208 |
| [O]CCCCBr | [O-]CCCCBr | 209 |
| CC#CC([O])COC | CC#CC([O-])COC | 220 |
| C=CC(=O)[CH]CC#N | C=CC(=O)[CH-]CC#N | 247 |
| [O]CCC1([N+](=O)[O-])CS1 | O=[N+]([O-])C1(CC[O-])CS1 | 251 |
| C=CCC([O])C(O)C=O | C=CCC([O-])C(O)C=O | 280 |
| C=CCC(O)C([O])C=O | C=CCC(O)C([O-])C=O | 295 |